Fish of single atoms of H and Li, H7Li7, computed

Start (Å):
Li 3.17 0.70 -0.07
H 1.73 1.48 0.00
Li 0.18 2.17 0.07
H -1.01 1.49 0.01
Li -2.22 0.32 0.11
H -3.33 -0.69 0.10
Li -4.57 -1.68 0.01
H -4.58 0.03 0.06
Li -4.59 1.59 -0.06
H -3.41 0.78 -0.03
Li -1.05 -1.52 -0.14
H 0.29 -2.09 0.04
Li 1.66 -1.65 -0.06
H 3.12 -0.76 0.07

Relaxed: H7Li7
Energy released: 160 kcal/mol, ±2%

Heated to 2200 K, 1.5 ps at each temperature: H3Li3, H2Li2 and 2 HLi


House of single atoms of S, S16

Start (Å):
S (-4.42, -0.01, 0.01); S (-2.44, 0.04, -0.02); S (-0.31, -0.03, 0.10); S (1.85, 0.03, 0.04); S (3.96, -0.06, -0.05); S (4.48, 1.65, 0.00); S (4.55, 3.63, -0.09); S (4.44, 5.65, -0.12); S (3.14, 7.32, 0.02); S (1.64, 8.84, 0.05); S (0.22, 10.36, -0.02); S (-1.25, 9.21, -0.13); S (-2.84, 7.79, 0.03); S (-4.23, 6.24, -0.05); S (-4.44, 4.27, 0.06); S (-4.55, 2.14, -0.02)

Relaxed: S7 and 3 S3
Energy released: 13.1 eV, ±2%

Relaxed positions (Å):
S (-1.78, 2.75, -2.49); S (-1.50, 4.54, -1.85); S (0.45, 3.34, 0.57); S (1.60, 2.35, 1.86); S (2.51, 0.83, 0.78); S (4.43, 1.50, 0.57); S (4.35, 2.94, -0.87); S (3.57, 4.57, 0.19); S (1.70, 4.79, -0.46); S (-0.62, 6.59, 1.65); S (-0.84, 8.25, 0.71); S (-1.24, 8.09, -1.16); S (-3.96, 6.43, -0.43); S (-3.65, 5.33, 1.11); S (-3.43, 3.45, 0.82); S (-1.81, 1.34, -1.18)


Ladder of single atoms of N, N16

Start (Å):
N (-0.02, 1.36, -0.10); N (0.03, 2.57, 0.03); N (-0.02, 3.84, 0.01); N (0.07, 5.19, 0.03); N (-0.01, 6.34, 0.00); N (0.07, 7.63, 0.02); N (2.69, 0.02, 0.00); N (2.72, 1.27, -0.13); N (2.71, 2.62, 0.07); N (2.69, 3.81, -0.07); N (2.85, 5.17, -0.06); N (2.74, 6.34, 0.04); N (2.71, 7.66, 0.03); N (1.32, 1.48, -0.07); N (1.44, 4.04, 0.04); N (1.31, 6.60, 0.02)

Relaxed: N6 and 5 N2
Energy released: 1285 kcal/mol, ±2%

Heated to 2200 K, 1.5 ps at each temperature: 8 N2


Spider of single atoms of H, O and S, H14S12O12

Start (Å):
H 0.92 1.21 -0.02
H -0.35 1.41 -0.00
H -1.36 0.59 -0.01
H -1.33 -0.59 0.04
H -0.36 -1.41 -0.01
H 0.97 -1.15 0.03
S 2.66 1.13 0.68
S 3.93 1.64 1.22
S 4.83 1.89 0.15
S 5.70 2.43 -0.92
O 1.17 2.71 0.67
O 1.59 3.91 1.09
O 1.94 4.73 0.09
O 2.27 5.82 -1.06
H -1.27 2.60 0.81
H -1.66 3.79 1.22
H -1.93 4.78 0.16
H -2.38 5.69 -1.04
S -2.68 1.19 0.60
S -3.92 1.59 1.25
S -4.75 1.94 0.03
S -5.68 2.42 -1.00
O -2.69 -1.07 0.72
O -3.89 -1.64 1.17
O -4.78 -2.10 0.25
O -5.56 -2.32 -1.04
H -1.21 -2.75 0.67
H -1.63 -3.85 1.11
H -2.00 -4.65 0.05
H -2.26 -5.66 -1.02
S 1.14 -2.78 0.77
S 1.78 -3.96 1.20
S 2.14 -4.83 0.18
S 2.38 -5.65 -0.98
O 2.62 -1.04 0.72
O 3.99 -1.59 1.18
O 4.77 -1.89 0.12
O 5.69 -2.36 -1.06

Relaxed: 2 S4, S2O, O3, 7 H2, S2 and 5 other small pieces
Energy released: 2514 kcal/mol, ±2%

Relaxed positions (Å):
H (-0.23, 1.92, -0.65); H (-0.73, 1.55, -1.06); H (-1.41, -0.91, -0.30); H (-1.91, -1.45, -0.40); H (1.18, -1.04, -0.81); H (1.47, -1.22, -0.15); S (2.84, 1.72, 1.25); S (4.42, 2.12, 2.21); S (6.41, 2.21, -0.89); S (7.50, 3.67, -1.39); O (2.03, 2.84, 0.80); O (3.67, 7.68, 2.13); O (4.01, 8.09, 1.05); O (4.60, 9.99, -1.23); H (-1.51, 3.48, 1.77); H (-0.79, 3.59, 1.61); H (-2.15, 6.32, -1.76); H (-2.73, 6.34, -2.23); S (-3.76, 0.90, 1.08); S (-5.58, 1.45, 1.34); S (-6.51, 1.51, -0.52); S (-8.27, 2.26, -0.34); O (-4.81, -2.33, 0.99); O (-5.95, -2.23, 1.37); O (-8.14, -3.50, -0.28); O (-7.95, -3.00, -1.36); H (-1.51, -3.85, 1.71); H (-2.18, -3.54, 1.77); H (-2.91, -6.49, -2.02); H (-2.64, -6.55, -2.71); S (1.89, -4.07, 1.17); S (2.77, -5.21, 2.41); S (3.50, -6.83, 1.20); S (2.96, -6.38, -0.56); O (3.69, -1.38, 1.52); O (4.79, -1.93, 1.82); O (5.52, -2.32, 0.85); O (7.18, -3.21, -1.41)

Heated to 2200 K, 1.5 ps at each temperature: S4, 3 S2O, 7 H2 (hydrogen), 4 O2, S2 and O


Spiral of single atoms of C and N, C14N14

Start (Å):
C (-1.58, -0.11, -0.09); N (-1.27, -1.69, 0.08); C (0.18, -2.32, 0.02); N (1.65, -2.02, -0.06); C (2.65, -1.01, -0.11); N (2.96, 0.55, 0.06); C (2.50, 2.14, 0.06); N (1.59, 3.24, 0.06); C (0.12, 3.67, 0.03); N (-1.48, 3.58, -0.03); C (-2.89, 2.87, -0.03); N (-4.00, 1.78, 0.03); C (-4.47, 0.25, -0.04); N (-4.62, -1.25, 0.04); C (-3.99, -2.70, 0.05); N (-3.08, -4.04, 0.06); C (-1.70, -4.87, -0.01); N (-0.22, -5.18, 0.02); C (1.33, -5.26, 0.00); N (2.82, -4.74, -0.08); C (4.03, -3.82, 0.04); N (5.12, -2.71, 0.05); C (5.80, -1.27, 0.03); N (6.03, 0.14, 0.05); C (5.89, 1.72, -0.08); N (5.47, 3.35, -0.09); C (4.46, 4.60, -0.13); N (3.25, 5.61, 0.05)

Relaxed: C12N12 and C2N2
Energy released: 5776 kJ/mol, ±2%

Heated to 2200 K, 1.5 ps at each temperature: C5N4, C3N4 and 3 C2N2


Table of single atoms of B and N, B16N6

Start (Å):
N (-2.78, -1.91, -0.11); B (-1.48, -1.79, 0.02); B (-0.20, -1.99, 0.02); B (1.16, -2.00, -0.09); N (2.58, -1.97, -0.02); B (2.84, -0.90, -0.13); B (2.83, 0.52, 0.01); N (2.81, 1.96, -0.02); B (1.42, 1.82, 0.08); B (0.12, 1.84, -0.03); B (-1.21, 1.93, 0.01); B (-2.56, 1.85, -0.06); B (-2.80, 0.88, -0.02); B (-2.80, -0.50, 0.04); B (-2.80, -1.94, -1.32); N (-2.81, -1.86, -2.87); B (-2.77, 1.92, -1.45); B (-2.80, 1.95, -2.80); N (2.79, -1.81, -1.47); B (2.90, -1.85, -2.80); B (2.91, 1.94, -1.40); N (2.79, 1.81, -2.82)

Relaxed: B16N6
Energy released: 38.5 eV, ±2%